## Calculated enthalpies of homolysis (isolated molecules, 298.15 K, ±0.5 kcal/mol)

### CS(=O)(=O)NCCN

bond: radicals formed; enthalpy of homolysis (kcal/mol)
C-S: [CH3] (methyl radical) + NCCN[S](=O)=O; 74.0
N-S: C[S](=O)=O + [NH]CCN; 75.9
C-C: [CH2]NS(C)(=O)=O + [CH2]N; 80.1
C-N: [CH2]CNS(C)(=O)=O + [NH2] (amino radical); 88.5
C-N: CS([NH])(=O)=O + [CH2]CN; 90.7
C-H: CS(=O)(=O)NC[CH]N + [H] (hydrogen atom); 93.7
C-H: CS(=O)(=O)N[CH]CN + [H] (hydrogen atom); 94.0
N-H: CS(=O)(=O)NCC[NH] + [H] (hydrogen atom); 100.0
N-H: CS(=O)(=O)[N]CCN + [H] (hydrogen atom); 101.1
C-H: [CH2]S(=O)(=O)NCCN + [H] (hydrogen atom); 103.8

### CS(=O)(=O)NCCO

C-S: [CH3] (methyl radical) + O=[S](=O)NCCO; 74.6
N-S: C[S](=O)=O + [NH]CCO; 74.8
C-C: [CH2]NS(C)(=O)=O + [CH2]O; 83.8
C-N: CS([NH])(=O)=O + [CH2]CO; 90.1
C-H: CS(=O)(=O)NC[CH]O + [H] (hydrogen atom); 93.9
C-H: CS(=O)(=O)N[CH]CO + [H] (hydrogen atom); 95.1
C-O: [CH2]CNS(C)(=O)=O + [OH] (hydroxyl radical); 96.5
N-H: CS(=O)(=O)[N]CCO + [H] (hydrogen atom); 99.8
C-H: [CH2]S(=O)(=O)NCCO + [H] (hydrogen atom); 104.2
O-H: CS(=O)(=O)NCC[O] + [H] (hydrogen atom); 105.8

### CS(=O)(=O)NCCc1ccccc1

C-S: [CH3] (methyl radical) + O=[S](=O)NCCc1ccccc1; 74.8
C-C: [CH2]NS(C)(=O)=O + [CH2]c1ccccc1 (benzyl radical); 74.8
N-S: C[S](=O)=O + [NH]CCc1ccccc1; 76.6
C-N: CS([NH])(=O)=O + [CH2]Cc1ccccc1; 90.5
C-H: CS(=O)(=O)NC[CH]c1ccccc1 + [H] (hydrogen atom); 91.1
C-H: CS(=O)(=O)N[CH]Cc1ccccc1 + [H] (hydrogen atom); 95.1
N-H: CS(=O)(=O)[N]CCc1ccccc1 + [H] (hydrogen atom); 101.3
C-H: [CH2]S(=O)(=O)NCCc1ccccc1 + [H] (hydrogen atom); 104.3
C-C: [CH2]CNS(C)(=O)=O + [c]1ccccc1 (phenyl radical); 105.2
C-H: CS(=O)(=O)NCCc1[c]cccc1 + [H] (hydrogen atom); 112.4
C-H: CS(=O)(=O)NCCc1c[c]ccc1 + [H] (hydrogen atom); 112.5
C-H: CS(=O)(=O)NCCc1cc[c]cc1 + [H] (hydrogen atom); 112.9

### CS(=O)(=O)NCN

C-S: [CH3] (methyl radical) + NCN[S](=O)=O; 74.9
N-S: C[S](=O)=O + [NH]CN; 75.8
C-N: CS([NH])(=O)=O + [CH2]N; 85.3
C-N: [CH2]NS(C)(=O)=O + [NH2] (amino radical); 85.4
C-H: CS(=O)(=O)N[CH]N + [H] (hydrogen atom); 94.3
N-H: CS(=O)(=O)[N]CN + [H] (hydrogen atom); 101.5
N-H: CS(=O)(=O)NC[NH] + [H] (hydrogen atom); 102.6
C-H: [CH2]S(=O)(=O)NCN + [H] (hydrogen atom); 105.7